Distorted molecules: computed positions (Å) and forces (eV/Å, ±0.009); atoms in the order of the SMILES, hydrogens last

C[S@@](=O)CCCB(O)O:

Energy above the relaxed shape: 1.088 eV

atom x y z Fx Fy Fz
C1 -2.353 -0.214 2.030 -1.733 -2.492 -3.658
S2 -1.444 -1.041 0.518 -0.568 2.484 1.030
O3 -1.977 -0.228 -0.668 0.886 -0.949 1.118
C4 0.191 -0.312 1.082 -1.146 2.608 -4.694
C5 1.346 -0.824 0.281 0.680 0.098 -1.970
C6 1.200 -0.539 -1.281 -0.792 -2.614 0.936
B7 0.966 0.936 -1.637 0.798 1.753 -1.245
O8 -0.194 1.648 -1.657 -0.430 -1.642 0.611
O9 2.090 1.606 -2.069 0.657 -2.713 0.922
H10 -3.394 -0.578 1.781 0.923 0.869 0.416
H11 -2.242 0.830 1.946 0.250 1.020 0.036
H12 -2.062 -0.710 2.888 0.885 -0.572 1.868
H13 0.069 0.840 0.913 0.073 -2.003 0.511
H14 0.357 -0.540 2.036 0.062 -0.787 4.109
H15 1.482 -1.913 0.440 0.081 0.637 0.001
H16 2.260 -0.273 0.555 -0.250 -0.434 0.374
H17 2.111 -0.915 -1.775 -0.303 0.270 0.195
H18 0.361 -1.211 -1.644 0.782 0.829 0.229
H19 -0.863 0.963 -1.400 -0.260 0.955 -0.107
H20 1.918 2.474 -2.292 -0.598 2.686 -0.682

O=C[C@@H]1C=CCOO1:

Energy above the relaxed shape: 1.443 eV

atom x y z Fx Fy Fz
O1 0.205 2.616 1.433 0.427 0.373 0.031
C2 0.737 1.939 0.594 -1.312 -1.253 0.063
C3 -0.029 1.054 -0.322 -6.667 1.703 0.358
C4 -1.046 0.087 0.357 -0.478 1.214 2.587
C5 -0.828 -1.239 0.311 -2.817 1.288 1.895
C6 0.291 -1.712 -0.395 3.363 -0.980 -4.312
O7 1.274 -0.597 -0.698 0.215 -3.671 1.334
O8 0.566 0.395 -1.301 1.110 0.946 -3.173
H9 1.750 1.734 0.407 2.312 0.701 0.364
H10 -0.773 1.737 -0.900 1.227 -0.573 0.784
H11 -1.848 0.555 1.092 1.707 -1.051 -1.898
H12 -1.535 -1.920 0.838 0.758 0.447 -0.657
H13 0.048 -2.276 -1.402 0.162 1.360 1.548
H14 0.998 -2.386 0.038 -0.008 -0.501 1.078

CP(C)/C=N/OC(=O)CCN:

Energy above the relaxed shape: 9.205 eV

atom x y z Fx Fy Fz
C1 3.830 -0.924 -1.976 0.939 2.017 -1.662
P2 2.232 -1.890 -1.991 2.966 -2.676 -0.327
C3 2.332 -2.700 -0.363 7.968 3.248 2.375
C4 1.114 -0.652 -1.708 -2.862 -9.220 12.201
N5 0.283 -0.840 -0.591 1.968 3.206 -4.123
O6 -0.564 0.492 -0.629 -0.632 -2.518 3.627
C7 -1.432 0.521 0.545 -1.110 -6.109 0.238
O8 -1.604 -0.500 1.543 1.792 6.673 -6.381
C9 -2.513 1.609 0.147 6.531 -0.394 11.756
C10 -3.366 1.489 1.434 3.861 10.530 0.129
N11 -2.444 2.060 2.840 -7.008 4.285 -2.773
H12 3.925 -0.190 -1.131 -0.444 -0.687 -0.591
H13 3.725 -0.246 -2.981 0.634 -1.561 2.263
H14 4.860 -1.461 -1.982 -2.152 0.373 -0.360
H15 1.518 -3.112 0.034 -3.102 -2.083 1.306
H16 2.695 -1.794 0.530 -1.447 -2.156 -2.574
H17 3.449 -3.332 -0.163 -3.624 1.214 -1.200
H18 1.030 0.048 -2.241 -1.384 10.236 -7.446
H19 -1.866 2.510 0.251 -1.290 -0.098 -0.701
H20 -3.043 1.415 -0.587 -4.158 -1.721 -7.490
H21 -3.971 0.828 1.745 -3.438 -6.114 1.461
H22 -4.050 2.387 1.371 0.471 -0.627 0.040
H23 -2.136 1.248 3.084 3.347 -6.534 1.850
H24 -3.322 2.048 3.527 2.177 0.716 -1.621